Calculated geometry (isolated molecules, Å, at the energy minimum):

25
C10H13NS
H -3.2670 1.7204 -0.3905
C -2.3776 1.2068 -0.7283
C -2.4806 0.1562 -1.6342
H -3.4493 -0.1496 -2.0033
C 1.7143 -0.9299 0.9982
C -0.5055 -1.4407 1.6464
H 2.9248 -2.7195 0.2024
H -0.5494 -0.4997 2.1971
H 0.8098 -0.6121 -1.9249
C -1.3303 -0.4944 -2.0676
H -1.4029 -1.3097 -2.7737
H -0.8679 -2.2406 2.2880
H 0.8935 0.8054 1.9470
C 1.3667 1.3168 -0.1008
C -1.1299 1.5970 -0.2555
S 3.2902 -1.4418 0.3520
C 1.6581 0.5634 1.2110
H 2.6175 0.8974 1.6096
C 0.0294 0.9475 -0.6789
C -0.0840 -0.0990 -1.5933
H 1.4006 2.3870 0.1061
N 0.8158 -1.8066 1.1690
H 2.1565 1.0968 -0.8199
H -1.0543 2.4133 0.4528
H -1.1784 -1.3644 0.7913

Structure: C/N=C(/S)CCc1ccccc1